Calculated enthalpies of isomers (gas phase, 298.15 K)

C11H9N3O5S (±0.3 kcal/mol):

isomer                                    ΔH relative to the lowest isomer listed (kcal/mol)
NS(=O)(=O)/C(=N/O)c1ccc2cncc(C(=O)O)c2c1  0.0
NS(=O)(=O)/C(=N\O)c1ccc2cncc(C(=O)O)c2c1  1.0

C8H13FO2 (±0.2 kcal/mol):

isomer                       ΔH relative to the lowest isomer listed (kcal/mol)
O=C(O)C[C@H]1CC[C@@H](F)CC1  0.0
O=C(O)C[C@H]1CC[C@H](F)CC1   0.2

C9H11N3O (±0.6 kcal/mol):

isomer                     ΔH relative to the lowest isomer listed (kcal/mol)
CC(=O)Nc1ncc2c(n1)CCC2     0.0
C=CCc1ccnc(NC(C)=O)n1      16.6
C#Cc1cc(N(C)C)nc(CO)n1     63.2
COc1ccc([C@@H]2CN=NN2)cc1  63.3

C13H17F3N4O (±0.3 kcal/mol):

isomer                                                 ΔH relative to the lowest isomer listed (kcal/mol)
FC(F)(F)O[C@@H]1C[C@H]2CCCC[C@@]2(/N=C/c2c[nH]nn2)C1   0.0
FC(F)(F)O[C@@H]1C[C@@H]2CCCC[C@@]2(/N=C/c2c[nH]nn2)C1  0.2
FC(F)(F)O[C@@H]1C[C@@H]2CCCC[C@@]2(/N=C\c2c[nH]nn2)C1  5.8
FC(F)(F)O[C@@H]1C[C@H]2CCCC[C@@]2(/N=C\c2c[nH]nn2)C1   6.0

C17H24N2O (±0.3 kcal/mol):

isomer                                            ΔH relative to the lowest isomer listed (kcal/mol)
C[C@@H]1C[C@@H]2CCC[C@@H]2C[C@H]1/N=C/c1ncccc1CO  0.0
C[C@@H]1C[C@H]2CCC[C@@H]2C[C@@H]1/N=C/c1ncccc1CO  1.6
C[C@@H]1C[C@@H]2CCC[C@H]2C[C@H]1/N=C\c1ncccc1CO   9.5
C[C@@H]1C[C@@H]2CCC[C@@H]2C[C@H]1/N=C\c1ncccc1CO  10.0

C6H11NO3S (±0.2 kcal/mol):

isomer                   ΔH relative to the lowest isomer listed (kcal/mol)
CC(=O)NC/C=C/S(C)(=O)=O  0.0
CC(=O)NC/C=C\S(C)(=O)=O  1.3

C10H13F3N2O3S (±0.3 kcal/mol):

isomer                                 ΔH relative to the lowest isomer listed (kcal/mol)
COCc1nnoc1O[C@@H]1SCCC[C@@H]1C(F)(F)F  0.0
COCc1nnoc1O[C@@H]1SCCC[C@H]1C(F)(F)F   1.7

C7H8O3 (±0.2 kcal/mol):

isomer             ΔH relative to the lowest isomer listed (kcal/mol)
C#C/C=C/C(=O)OCCO  0.0
C#C/C=C\C(=O)OCCO  1.6